# Reaction thermochemistry (computed, gas phase, 298.15 K, ±0.6 kcal/mol)

{"reaction": "CCC=NCC(C)(C)C + C -> CC(C)C + CCC=NCC", "reaction_enthalpy_kcal_per_mol": 5.7, "gibbs_energy_of_reaction_kcal_per_mol": 3.7, "log10_k": -2.7}
{"reaction": "CCC=NCC(C)(C)C + C -> CC + CCC=NCC(C)C", "reaction_enthalpy_kcal_per_mol": 5.7, "gibbs_energy_of_reaction_kcal_per_mol": 4.2, "log10_k": -3.1}